Distorted molecules, calculated positions (Å) and forces (eV/Å, ±0.009). Atoms in the order of the SMILES, hydrogens last

C=CCCC(=O)C(=O)CN(C)C

Energy above the relaxed shape: 5.08 eV

Positions:
C1 2.40 -1.36 2.92
C2 1.29 -1.26 2.45
C3 0.20 -0.37 3.07
C4 -0.38 0.76 2.06
C5 -1.04 -0.06 0.94
O6 -1.34 -1.12 0.86
C7 -1.54 1.03 -0.35
O8 -1.77 2.13 0.04
C9 -1.60 0.39 -1.63
N10 -0.28 0.13 -2.17
C11 0.51 1.43 -2.55
C12 -0.11 -0.86 -3.14
H13 2.72 -0.71 3.79
H14 3.20 -2.12 2.46
H15 1.02 -1.87 1.63
H16 -0.84 -0.93 3.39
H17 0.61 0.12 3.91
H18 -0.92 1.36 2.36
H19 0.55 1.22 1.58
H20 -2.11 1.11 -2.22
H21 -2.11 -0.56 -1.50
H22 -0.06 1.76 -3.35
H23 1.55 1.17 -2.78
H24 0.33 2.18 -1.84
H25 0.94 -1.11 -3.24
H26 -0.61 -1.68 -2.67
H27 -0.56 -0.51 -3.93

Forces:
C1 11.07 -1.37 3.73
C2 -9.78 1.30 -2.62
C3 -3.30 -0.09 -1.27
C4 11.98 -12.76 -5.69
C5 1.61 12.60 -1.83
O6 -2.43 -10.54 -0.06
C7 2.12 -2.02 5.10
O8 -0.50 1.10 -0.88
C9 0.82 -0.49 -2.10
N10 2.76 3.37 3.13
C11 -1.45 -3.32 1.10
C12 1.69 -1.71 4.17
H13 -0.11 -1.03 -0.92
H14 -1.69 1.89 1.19
H15 -0.56 -0.43 -0.85
H16 2.89 0.76 -0.57
H17 0.38 0.50 1.19
H18 -9.24 10.30 5.66
H19 -1.43 -0.24 0.47
H20 -1.39 0.48 -1.48
H21 -0.27 0.06 -0.22
H22 -0.47 1.02 -2.59
H23 -0.54 0.28 0.22
H24 0.52 0.60 1.31
H25 -0.21 0.10 -0.37
H26 -0.38 -1.24 -0.58
H27 -2.10 0.85 -5.25

C=C(COC)C1CC1

Energy above the relaxed shape: 8.46 eV

Positions:
C1 -0.18 1.67 0.86
C2 -0.36 0.32 0.08
C3 -0.56 0.56 -1.59
O4 0.43 -0.12 -2.14
C5 1.59 0.69 -2.07
C6 -0.15 -0.76 0.67
C7 -0.37 -1.11 2.12
C8 -1.27 -1.57 1.38
H9 -0.44 2.48 0.26
H10 -0.11 1.38 1.89
H11 -0.86 1.72 -1.70
H12 -1.52 -0.09 -1.57
H13 1.64 1.64 -2.47
H14 2.29 -0.20 -2.78
H15 2.12 0.50 -1.00
H16 0.67 -1.39 0.07
H17 0.49 -1.97 2.58
H18 -0.30 -0.39 2.82
H19 -2.02 -1.04 1.23
H20 -1.24 -2.67 0.96

Forces:
C1 -1.05 -7.54 -3.04
C2 -1.03 18.01 -3.59
C3 -5.54 -0.73 6.48
O4 1.14 1.53 -2.38
C5 5.00 -8.28 0.88
C6 4.30 -12.35 2.90
C7 12.75 -0.89 6.40
C8 -1.32 -10.37 -7.62
H9 -0.23 1.83 0.08
H10 0.13 1.40 0.58
H11 1.37 -2.57 -0.50
H12 1.30 1.32 -1.26
H13 -0.54 1.99 -0.78
H14 -1.14 3.41 1.70
H15 -1.40 1.26 -2.31
H16 -1.93 0.62 1.54
H17 -2.33 2.42 -1.55
H18 -0.95 2.52 2.23
H19 -7.92 4.06 -1.15
H20 -0.63 2.35 1.39

FC[C@@H]1CCC=C1C(F)F

Energy above the relaxed shape: 1.30 eV

Positions:
F1 -1.50 0.33 1.73
C2 -1.63 0.82 0.40
C3 -0.69 0.23 -0.51
C4 -0.83 -1.32 -0.50
C5 0.39 -1.85 0.54
C6 1.39 -0.75 0.47
C7 0.78 0.42 -0.13
C8 1.53 1.68 -0.33
F9 1.52 2.07 -1.58
F10 0.89 2.64 0.42
H11 -1.48 1.91 0.53
H12 -2.61 0.63 0.10
H13 -0.84 0.56 -1.50
H14 -1.69 -1.71 -0.11
H15 -0.67 -1.78 -1.47
H16 0.03 -2.05 1.44
H17 0.75 -2.78 0.10
H18 2.37 -0.79 0.78
H19 2.51 1.65 0.03

Forces:
F1 0.01 -0.17 -0.99
C2 0.62 2.80 2.89
C3 2.50 -2.57 -0.09
C4 3.86 -0.13 1.15
C5 0.17 0.81 -6.12
C6 -4.51 3.74 -2.62
C7 1.98 -3.62 1.57
C8 -1.87 -0.59 1.48
F9 -0.06 0.62 -1.67
F10 0.00 0.51 -0.12
H11 -0.19 -0.70 -0.35
H12 -2.13 -0.43 -0.50
H13 -0.39 0.75 -0.93
H14 -2.47 -0.48 0.86
H15 0.23 0.24 -0.06
H16 -1.62 -0.62 4.13
H17 0.22 0.08 0.18
H18 1.98 -0.04 0.72
H19 1.66 -0.19 0.46

CC(C)C[C@@](N)([SiH3])C#N

Energy above the relaxed shape: 0.38 eV

Positions:
C1 0.86 2.35 -0.83
C2 0.15 1.25 -0.05
C3 -1.34 1.53 0.02
C4 0.49 -0.10 -0.68
C5 0.13 -1.36 0.03
N6 0.73 -2.51 -0.55
Si7 0.41 -1.38 1.87
C8 -1.46 -1.56 -0.18
N9 -2.60 -1.76 -0.31
H10 0.50 2.38 -1.86
H11 1.94 2.18 -0.86
H12 0.68 3.32 -0.38
H13 0.55 1.26 0.97
H14 -1.88 0.84 0.67
H15 -1.79 1.46 -0.98
H16 -1.52 2.54 0.39
H17 1.58 -0.21 -0.72
H18 0.13 -0.11 -1.72
H19 0.34 -3.39 -0.23
H20 0.66 -2.51 -1.56
H21 -0.48 -0.48 2.62
H22 1.81 -0.95 2.00
H23 0.24 -2.77 2.35

Forces:
C1 0.02 -0.01 -0.02
C2 0.00 -0.03 0.08
C3 -0.02 0.02 0.01
C4 1.13 0.51 -0.32
C5 -4.55 -0.92 -0.49
N6 1.04 -0.53 -0.56
Si7 0.50 0.06 0.68
C8 1.86 0.46 0.60
N9 -0.16 -0.09 -0.07
H10 0.00 0.00 0.01
H11 -0.02 0.00 0.00
H12 -0.01 -0.01 0.00
H13 0.00 0.00 0.01
H14 -0.01 -0.01 0.00
H15 -0.01 -0.01 -0.01
H16 0.01 -0.01 0.00
H17 0.21 0.40 -0.25
H18 -0.04 -0.15 0.10
H19 0.00 0.23 0.15
H20 0.01 0.07 0.06
H21 -0.03 0.00 -0.11
H22 0.06 -0.01 0.21
H23 -0.02 0.02 -0.06